A relaxed molecule: computed positions (Å); atoms in the order of the SMILES, hydrogens last

atom x y z
C1 -1.537 -2.036 -0.457
C2 -1.071 -0.965 -0.154
C3 -0.449 0.305 0.230
C4 0.316 0.139 1.545
N5 1.408 -0.813 1.380
C6 0.457 0.818 -0.887
C7 -0.295 1.340 -2.078
O8 -1.490 1.506 -2.115
H9 -1.971 -2.963 -0.738
H10 -1.248 1.032 0.385
H11 -0.399 -0.141 2.325
H12 0.741 1.106 1.816
H13 1.028 -1.734 1.201
H14 1.948 -0.878 2.232
H15 1.079 1.641 -0.519
H16 1.154 0.046 -1.213
H17 0.330 1.597 -2.953

SMILES: C#C[C@@H](CN)CC=O